Bond strengths, computed (gas phase, 298.15 K, ±0.6 kcal/mol)

**CC(=O)c1ccc(P(C)C)cc1**

bond	radicals formed	bond dissociation enthalpy (kcal/mol)
C-H	CC(=O)c1c[c]c(P(C)C)cc1 + [H]	111.5
C-H	CC(=O)c1[c]cc(P(C)C)cc1 + [H]	111.4
C-C	C[C]=O + CP(C)c1cc[c]cc1	97.8
C-H	[CH2]P(C)c1ccc(C(C)=O)cc1 + [H]	97.2
C-H	[CH2]C(=O)c1ccc(P(C)C)cc1 + [H]	96.6
C-P	CC(=O)c1cc[c]cc1 + C[P]C	85.2
C-C	[CH3] + CP(C)c1ccc([C]=O)cc1	84.9
C-P	C[P]c1ccc(C(C)=O)cc1 + [CH3]	69.8

**CN(C=Cc1ccc(C#N)cc1)CS(C)=O**

bond	radicals formed	bond dissociation enthalpy (kcal/mol)
C-C	CN(C=Cc1cc[c]cc1)CS(C)=O + [C]#N	135.4
C-C	[CH]=CN(C)CS(C)=O + N#Cc1cc[c]cc1	119.9
C-H	CN(C=Cc1c[c]c(C#N)cc1)CS(C)=O + [H]	114.0
C-H	CN(C=Cc1[c]cc(C#N)cc1)CS(C)=O + [H]	111.7
C-H	CN(C=[C]c1ccc(C#N)cc1)CS(C)=O + [H]	105.3
C-H	CN([C]=Cc1ccc(C#N)cc1)CS(C)=O + [H]	105.0
C-H	[CH2]S(=O)CN(C)C=Cc1ccc(C#N)cc1 + [H]	99.3
C-N	C[N]CS(C)=O + [CH]=Cc1ccc(C#N)cc1	95.5
C-H	[CH2]N(C=Cc1ccc(C#N)cc1)CS(C)=O + [H]	92.3
C-H	CN([CH]S(C)=O)C=Cc1ccc(C#N)cc1 + [H]	89.8
C-N	C[N]C=Cc1ccc(C#N)cc1 + [CH2]S(C)=O	65.4
C-N	[CH3] + CS(=O)C[N]C=Cc1ccc(C#N)cc1	64.6
C-S	CN(C=Cc1ccc(C#N)cc1)C[S]=O + [CH3]	55.3
C-S	[CH2]N(C)C=Cc1ccc(C#N)cc1 + C[S]=O	43.8